Conformers (computed, gas phase, atoms numbered as in the SMILES, hydrogens last, from a machine-learned potential, ±0.1 kcal/mol)

**CC[C@@H]1O[C@@H]1COC**

| conformer | shape | energy above the lowest (kcal/mol) |
| --- | --- | --- |
| 1 | C1-C2-C3-O4 160°; O4-C5-C6-O7 -159°; C5-C6-O7-C8 -176° | 0.00 |
| 2 | C1-C2-C3-O4 -76°; O4-C5-C6-O7 92°; C5-C6-O7-C8 -69° | 0.03 |
| 3 | C1-C2-C3-O4 160°; O4-C5-C6-O7 90°; C5-C6-O7-C8 -69° | 0.20 |
| 4 | C1-C2-C3-O4 -73°; O4-C5-C6-O7 -156°; C5-C6-O7-C8 -174° | 0.25 |
| 5 | C1-C2-C3-O4 -75°; O4-C5-C6-O7 -174°; C5-C6-O7-C8 73° | 0.62 |

**CC[C@@H]1O[C@H]1COC**

| conformer | shape | energy above the lowest (kcal/mol) |
| --- | --- | --- |
| 1 | C1-C2-C3-O4 -75°; O4-C5-C6-O7 -89°; C5-C6-O7-C8 68° | 0.00 |
| 2 | C1-C2-C3-O4 161°; O4-C5-C6-O7 -88°; C5-C6-O7-C8 68° | 0.20 |
| 3 | C1-C2-C3-O4 163°; O4-C5-C6-O7 163°; C5-C6-O7-C8 177° | 0.52 |
| 4 | C1-C2-C3-O4 -74°; O4-C5-C6-O7 50°; C5-C6-O7-C8 -89° | 0.69 |
| 5 | C1-C2-C3-O4 162°; O4-C5-C6-O7 169°; C5-C6-O7-C8 -73° | 0.88 |

**COC(=O)C(=C=O)Cc1ccccc1**

| conformer | shape | energy above the lowest (kcal/mol) |
| --- | --- | --- |
| 1 | C1-O2-C3-O4 0°; O2-C3-C5-C6 0°; C3-C5-C8-C9 84°; C5-C8-C9-C10 -84° | 0.00 |
| 2 | C1-O2-C3-O4 0°; O2-C3-C5-C6 0°; C3-C5-C8-C9 84°; C5-C8-C9-C10 97° | 0.01 |
| 3 | C1-O2-C3-O4 0°; O2-C3-C5-C6 1°; C3-C5-C8-C9 -178°; C5-C8-C9-C10 -90° | 0.02 |